Geometry and vibrations (calculated, isolated molecules, Å, at the energy minimum)

**C=CC[C@@H]1CC[C@H](c2ccc(N)cc2)C1, C14H19N**

34
C=CC[C@@H]1CC[C@H](c2ccc(N)cc2)C1 C14H19N
H -0.85 -3.52 3.24
H -1.87 2.14 -3.70
H -0.12 0.36 -1.23
H 2.38 0.16 0.20
H 2.15 2.06 -1.08
H 1.16 -1.62 -0.85
H -0.69 -1.08 2.97
C -2.35 2.76 -2.95
C -1.65 3.28 -1.94
H 0.34 4.02 -1.72
C 0.25 -1.15 1.04
C 0.72 -2.02 0.06
H -1.49 0.85 -0.23
C 0.12 2.34 -0.41
C 0.33 0.34 0.88
N 0.03 -5.35 1.52
H 2.04 3.06 0.36
C 0.63 -3.40 0.20
H -2.15 3.89 -1.21
H -0.33 2.91 0.41
C -0.41 -3.10 2.34
H -0.11 0.79 1.78
H 0.23 2.47 -2.55
C 0.06 -3.96 1.34
C -0.18 3.06 -1.72
H 1.01 -4.05 -0.58
H -3.41 2.95 -3.05
H 2.23 1.08 1.69
C 1.76 0.90 0.72
H -0.70 -5.66 2.13
H 0.01 -5.86 0.65
C -0.41 0.91 -0.33
C -0.32 -1.73 2.18
C 1.62 2.18 -0.13

Frequencies (harmonic, cm-1): 17, 37, 48, 76, 96, 102, 160, 203, 231, 261, 282, 341, 379, 395, 415, 422, 441, 512, 537, 546, 590, 652, 654, 681, 740, 778, 812, 828, 837, 855, 879, 896, 929, 932, 941, 949, 968, 974, 979, 1009, 1021, 1033, 1071, 1077, 1091, 1124, 1139, 1143, 1194, 1199, 1216, 1240, 1245, 1274, 1278, 1291, 1300, 1303, 1318, 1327, 1336, 1341, 1354, 1364, 1394, 1396, 1458, 1473, 1486, 1491, 1494, 1517, 1559, 1633, 1657, 1675, 1694, 3004, 3012, 3015, 3027, 3038, 3059, 3060, 3087, 3100, 3110, 3134, 3143, 3162, 3164, 3179, 3181, 3232, 3562, 3663
Zero-point energy: 8.153 eV
Entropy at 298.15 K (vibrations below 60 cm^-1 counted as 60): 507.3 J/(mol K)
Rotational constants (GHz): 1.293, 0.254, 0.235

**C=CC[C@@H]1CC[C@H](c2ccccc2)C1, C14H18**

32
C=CC[C@@H]1CC[C@H](c2ccccc2)C1 C14H18
C -2.15 0.19 1.11
H -2.13 1.41 -0.67
C 1.67 -1.77 0.38
C 0.82 -2.48 -1.74
C -0.51 -0.77 -0.44
H -1.40 3.92 -0.87
H 0.54 0.78 0.64
H 0.81 4.23 1.23
H 0.27 1.19 -1.05
H -2.00 0.43 2.16
H 3.51 -2.66 1.00
C 0.68 -1.69 -0.61
C 1.90 -3.33 -1.90
C -1.42 2.64 0.93
C -1.52 1.29 0.23
C -1.42 -1.12 0.75
H -2.42 2.93 1.27
H -0.81 2.54 1.83
H 1.99 -3.94 -2.79
C -0.17 0.70 -0.19
H 1.58 -1.17 1.27
H 0.62 5.16 -0.35
C -0.86 3.71 0.06
H 0.06 -2.43 -2.52
C 0.25 4.40 0.32
H -1.10 -0.82 -1.36
H -3.23 0.13 0.94
H -0.81 -1.46 1.58
H -2.10 -1.94 0.50
C 2.88 -3.40 -0.91
H 3.73 -4.06 -1.03
C 2.76 -2.62 0.23

Frequencies (harmonic, cm-1): 12, 39, 59, 84, 92, 113, 173, 240, 289, 303, 362, 406, 411, 441, 509, 535, 561, 627, 644, 681, 711, 766, 784, 838, 857, 877, 891, 924, 932, 933, 941, 973, 980, 986, 1003, 1010, 1018, 1022, 1050, 1073, 1078, 1095, 1122, 1140, 1172, 1198, 1201, 1214, 1240, 1246, 1271, 1282, 1293, 1299, 1319, 1327, 1334, 1342, 1352, 1363, 1394, 1400, 1458, 1485, 1488, 1491, 1494, 1517, 1534, 1631, 1653, 1694, 3008, 3012, 3017, 3028, 3042, 3057, 3060, 3088, 3102, 3110, 3134, 3144, 3168, 3169, 3184, 3193, 3206, 3235
Zero-point energy: 7.702 eV
Entropy at 298.15 K (vibrations below 60 cm^-1 counted as 60): 481.3 J/(mol K)
Rotational constants (GHz): 1.394, 0.326, 0.297

**C=CC[C@@H]1CC[C@@H](c2ccco2)C1, C12H16O**

29
C=CC[C@@H]1CC[C@@H](c2ccco2)C1 C12H16O
H -1.24 1.25 -0.62
H -0.56 -1.83 1.44
H -0.48 1.22 2.11
H -0.89 -5.01 -1.90
C 2.00 3.29 -0.67
H -0.27 -2.75 -2.52
C 0.20 -1.44 0.76
H 0.85 -2.27 0.49
C 0.01 0.96 1.18
H 0.52 3.75 2.21
O 1.41 2.09 -0.45
C -0.50 -0.81 -0.44
H -2.06 -4.35 -0.63
C -1.04 0.49 0.14
C -1.01 -2.91 -1.74
C 0.93 3.41 1.28
H -2.09 -1.08 -1.86
H -1.99 0.29 0.65
C -1.34 -4.15 -1.41
C 1.75 4.14 0.35
H 2.56 3.38 -1.58
C 0.94 -0.27 1.38
H 0.27 -0.56 -1.19
H 2.09 5.15 0.44
H 1.19 -0.42 2.43
H -2.31 -1.96 -0.35
C 0.75 2.17 0.74
C -1.57 -1.68 -1.10
H 1.88 -0.10 0.85

Frequencies (harmonic, cm-1): 17, 46, 68, 80, 115, 153, 206, 216, 294, 360, 393, 416, 449, 527, 610, 616, 677, 688, 713, 743, 812, 828, 873, 881, 891, 902, 912, 931, 941, 949, 953, 984, 1012, 1021, 1027, 1064, 1095, 1106, 1116, 1136, 1143, 1185, 1218, 1233, 1240, 1265, 1277, 1287, 1304, 1306, 1325, 1328, 1341, 1361, 1372, 1401, 1422, 1458, 1485, 1490, 1496, 1510, 1555, 1643, 1694, 3009, 3013, 3023, 3036, 3058, 3060, 3075, 3101, 3103, 3113, 3135, 3145, 3234, 3256, 3267, 3291
Zero-point energy: 6.886 eV
Entropy at 298.15 K (vibrations below 60 cm^-1 counted as 60): 462.2 J/(mol K)
Rotational constants (GHz): 2.268, 0.362, 0.346